Bond lengths and angles (calculated, isolated molecules, atoms numbered as in the SMILES, hydrogens last)

**F[C@H]1CCC[C@@H](c2ccccc2)C1**

bond: length (Å)
F1-C2: 1.396
C2-C3: 1.511
C3-C4: 1.527
C4-C5: 1.525
C5-C6: 1.532
C6-C7: 1.508
C7:C8: 1.393
C8:C9: 1.392
C9:C10: 1.389
C10:C11: 1.392
C11:C12: 1.389
C6-C13: 1.533
C13-C2: 1.512
C12:C7: 1.397

angle: value (degrees)
F1-C2-C3: 109.1
F1-C2-C13: 108.9
C3-C2-C13: 112.0
C2-C3-C4: 110.1
C3-C4-C5: 111.2
C4-C5-C6: 111.3
C5-C6-C7: 112.2
C5-C6-C13: 110.0
C7-C6-C13: 111.6
C6-C7-C8: 120.7
C6-C7-C12: 120.9
C8-C7-C12: 118.4
C7-C8-C9: 121.0
C8-C9-C10: 120.1

**O=CC(=O)/C=C/[C@H](O)c1ccco1**

bond: length (Å)
O1=C2: 1.205
C2-C3: 1.524
C3=O4: 1.216
C3-C5: 1.473
C5=C6: 1.335
C6-C7: 1.491
C7-O8: 1.418
C7-C9: 1.491
C9:C10: 1.356
C10:C11: 1.433
C11:C12: 1.353
C12:O13: 1.361
O13:C9: 1.365

angle: value (degrees)
O1-C2-C3: 123.3
C2-C3-O4: 117.3
C2-C3-C5: 117.4
O4-C3-C5: 125.3
C3-C5-C6: 119.7
C5-C6-C7: 124.2
C6-C7-O8: 109.3
C6-C7-C9: 110.5
O8-C7-C9: 111.8
C7-C9-C10: 134.7
C7-C9-O13: 114.9
C10-C9-O13: 110.3
C9-C10-C11: 106.2
C10-C11-C12: 106.1